**Calculated geometry and vibrations (isolated molecules, Å, at the energy minimum)**

C[C@@H](C1CCCC1)[C@@]12C[C@@](N)(F)CCC[C@@H]1S[C@@H](O)N2, C15H27FN2OS:

Vibrational wavenumbers, cm⁻¹: 47, 55, 66, 80, 103, 106, 127, 154, 182, 200, 218, 225, 251, 257, 280, 291, 305, 330, 341, 368, 372, 395, 414, 415, 447, 477, 501, 516, 524, 558, 576, 606, 628, 650, 668, 707, 715, 754, 775, 780, 809, 826, 839, 853, 871, 890, 906, 906, 922, 949, 958, 975, 983, 993, 1007, 1013, 1040, 1049, 1057, 1068, 1077, 1094, 1122, 1133, 1143, 1158, 1175, 1194, 1203, 1210, 1215, 1216, 1227, 1236, 1247, 1273, 1278, 1295, 1300, 1308, 1315, 1325, 1333, 1340, 1349, 1350, 1365, 1369, 1374, 1395, 1400, 1402, 1411, 1424, 1433, 1453, 1481, 1488, 1491, 1496, 1500, 1506, 1512, 1517, 1527, 1535, 1547, 1668, 2987, 2995, 3027, 3031, 3037, 3038, 3044, 3052, 3056, 3059, 3063, 3072, 3078, 3079, 3079, 3097, 3098, 3110, 3113, 3122, 3125, 3125, 3132, 3507, 3519, 3598, 3804
Zero-point energy: 1100 kJ/mol
Entropy at 298.15 K (vibrations below 60 cm^-1 counted as 60): 589.4 J/(mol K)
Rotational constants (GHz): 0.542, 0.226, 0.207

47
C15H27FN2OS
H -0.924 2.449 -0.116
F -3.665 2.342 -0.045
H -0.725 -0.766 3.049
C -1.173 -1.037 -0.366
H 4.666 -1.280 -2.074
H 2.739 -0.100 -2.605
H -1.997 3.313 1.591
H 2.701 -0.021 1.226
C 3.910 -1.379 -0.029
C -0.511 0.343 0.003
C -3.337 0.343 1.153
H -2.814 -1.980 -1.346
H -4.076 -1.538 0.539
S -1.017 -2.132 1.072
H -4.561 -0.231 -0.520
H -2.660 -0.148 1.848
H 1.557 -1.726 1.804
H 1.321 -1.437 -0.298
C 2.505 -0.983 -2.007
H -4.231 0.618 1.719
H 4.932 -1.185 0.292
C 2.977 -0.189 0.187
C -1.477 1.518 -0.225
C -2.597 -0.997 -0.924
H 0.310 0.360 -1.963
H 3.553 -2.238 0.545
H -0.559 -1.484 -1.148
H 3.463 0.718 -0.178
C -2.687 1.633 0.703
H -3.103 2.496 2.488
H 1.532 2.237 0.091
H 3.779 -2.749 -1.733
H -1.833 1.493 -1.252
C 3.804 -1.678 -1.541
C 1.793 -0.542 -0.721
H -0.569 1.058 1.926
C 0.709 0.526 -0.955
N -2.320 2.392 1.857
H 2.242 1.947 -1.497
N -0.090 0.334 1.407
H 0.651 2.665 -1.387
C 1.310 1.928 -0.931
H 1.876 -1.629 -2.620
O 1.070 -1.419 2.574
C -0.158 -0.905 2.129
C -3.722 -0.630 0.050
H -2.596 -0.312 -1.774

C[C@@H](C1CCCC1)[C@@]12C[C@](N)(F)CCC[C@@H]1S[C@H](O)N2, C15H27FN2OS:

Vibrational wavenumbers, cm⁻¹: 22, 47, 59, 85, 100, 125, 148, 172, 193, 206, 234, 244, 250, 256, 260, 284, 289, 314, 324, 353, 372, 381, 401, 414, 426, 441, 467, 525, 534, 552, 584, 599, 602, 643, 656, 698, 744, 756, 790, 808, 822, 832, 836, 846, 877, 878, 897, 921, 926, 933, 956, 970, 981, 986, 993, 1008, 1026, 1042, 1052, 1066, 1079, 1099, 1115, 1121, 1126, 1134, 1152, 1174, 1192, 1197, 1207, 1216, 1233, 1246, 1249, 1262, 1267, 1292, 1303, 1319, 1321, 1325, 1329, 1332, 1343, 1347, 1350, 1365, 1376, 1380, 1385, 1392, 1398, 1405, 1414, 1433, 1466, 1486, 1487, 1492, 1494, 1498, 1500, 1512, 1515, 1524, 1536, 1671, 3030, 3034, 3038, 3040, 3044, 3045, 3046, 3049, 3052, 3055, 3059, 3064, 3068, 3085, 3088, 3094, 3103, 3106, 3112, 3118, 3122, 3132, 3141, 3512, 3538, 3602, 3817
Zero-point energy: 1097 kJ/mol
Entropy at 298.15 K (vibrations below 60 cm^-1 counted as 60): 588.7 J/(mol K)
Rotational constants (GHz): 0.430, 0.262, 0.205

47
C15H27FN2OS
H 0.293 -1.946 1.863
H -2.408 3.134 1.110
S -1.572 -2.151 -1.055
H 1.364 1.423 -2.986
N -0.149 2.561 2.236
H -4.002 1.327 1.419
H 1.982 -1.412 -3.735
C 1.173 -0.126 -1.460
H -1.511 -0.414 2.436
H -0.298 -3.727 0.194
O -1.779 -3.082 1.479
H 0.469 1.395 -0.156
H -1.489 0.212 -1.142
H 1.903 1.055 1.699
C -1.229 1.657 2.054
H -3.058 -0.821 1.249
H 3.414 0.590 -3.882
H 4.055 0.273 -2.276
H 2.908 0.740 0.299
C 3.162 0.195 -2.899
C 2.702 -1.261 -2.926
N 0.070 -1.800 0.887
C -0.369 -0.407 0.626
H 2.350 1.734 -1.574
C -1.620 -0.487 -0.314
H -3.745 -0.635 -0.333
C 1.994 0.944 -2.235
H 2.752 -1.467 -0.788
C -3.293 1.247 0.596
H 0.256 -0.298 -2.025
H -0.485 3.511 2.321
H -3.786 1.666 -0.283
H 1.384 -2.306 -1.507
C -2.984 -0.235 0.336
C 0.804 0.360 -0.046
H 3.519 -1.967 -3.072
H 2.274 -0.613 1.224
C 2.002 -1.414 -1.578
C -0.832 -2.809 0.450
H -1.437 2.181 0.009
C 2.039 0.385 0.855
F -2.085 1.701 3.196
H 0.378 2.332 3.067
C -0.739 0.209 1.994
H -2.427 -3.701 1.133
C -2.079 2.117 0.887
H 0.131 0.129 2.650